**Computed bond strengths of COC(C)CN(C)C (isolated molecules, 298.15 K, ±1.9 kJ/mol)**

bond: radicals formed; bond dissociation enthalpy (kJ/mol)
C-H: [CH2]C(CN(C)C)OC + hydrogen atom, [H]; 429
C-H: [CH2]OC(C)CN(C)C + hydrogen atom, [H]; 399
C-H: CO[C](C)CN(C)C + hydrogen atom, [H]; 393
C-H: [CH2]N(C)CC(C)OC + hydrogen atom, [H]; 387
C-H: COC(C)[CH]N(C)C + hydrogen atom, [H]; 385
C-C: CO[CH]CN(C)C + methyl radical, [CH3]; 358
C-O: methoxy radical, C[O] + C[CH]CN(C)C; 356
C-O: methyl radical, [CH3] + CC([O])CN(C)C; 335
C-N: [CH2]C(C)OC + C[N]C; 333
C-N: C[N]CC(C)OC + methyl radical, [CH3]; 323
C-C: C[CH]OC + [CH2]N(C)C; 319